Proton affinities of C#CN1CCC(Br)CC1 (calculated, isolated molecules, 298.15 K, machine-learned potential, ±2 kJ/mol):

ion formed	atom	proton affinity (kJ/mol)
C#C[NH+]1CCC(Br)CC1	N	877